Vibrations (computed, gas phase, harmonic)

**Fc1cccnc1S, C5H4FNS**

Vibrational wavenumbers, cm⁻¹: 146, 211, 275, 294, 392, 456, 487, 556, 562, 687, 743, 807, 840, 923, 946, 986, 1071, 1115, 1150, 1239, 1284, 1295, 1458, 1486, 1614, 1639, 2716, 3190, 3211, 3224
Zero-point energy: 209.4 kJ/mol
Entropy at 298.15 K (vibrations below 60 cm^-1 counted as 60): 342.9 J/(mol K)
Rotational constants (GHz): 2.955, 1.624, 1.048

**C#CCCC(=O)N(C)CCC, C9H15NO**

Vibrational wavenumbers, cm⁻¹: 39, 62, 74, 84, 93, 123, 158, 193, 231, 262, 283, 321, 337, 388, 453, 467, 528, 581, 628, 642, 648, 769, 799, 821, 882, 910, 966, 985, 1039, 1047, 1081, 1111, 1115, 1152, 1167, 1191, 1261, 1294, 1305, 1321, 1325, 1378, 1389, 1398, 1423, 1442, 1472, 1477, 1484, 1493, 1500, 1505, 1513, 1515, 1537, 1711, 2175, 3029, 3032, 3036, 3046, 3052, 3076, 3079, 3094, 3100, 3110, 3121, 3122, 3136, 3163, 3465
Zero-point energy: 593.4 kJ/mol
Entropy at 298.15 K (vibrations below 60 cm^-1 counted as 60): 478.2 J/(mol K)
Rotational constants (GHz): 1.670, 0.586, 0.485